# Bond dissociation enthalpies, computed (gas phase, 298.15 K, machine-learned potential, ±2 kJ/mol)

## COC(C)CCN(C)C

bond: radicals formed; bond dissociation enthalpy (kJ/mol)
C-H: [CH2]C(CCN(C)C)OC + [H]; 426
C-H: COC(C)[CH]CN(C)C + [H]; 417
C-H: CO[C](C)CCN(C)C + [H]; 400
C-H: [CH2]OC(C)CCN(C)C + [H]; 399
C-H: [CH2]N(C)CCC(C)OC + [H]; 394
C-H: COC(C)C[CH]N(C)C + [H]; 389
C-O: C[O] + C[CH]CCN(C)C; 363
C-C: CO[CH]CCN(C)C + [CH3]; 362
C-C: C[CH]OC + [CH2]CN(C)C; 358
C-O: [CH3] + CC([O])CCN(C)C; 348
C-C: [CH2]C(C)OC + [CH2]N(C)C; 346
C-N: [CH2]CC(C)OC + C[N]C; 333
C-N: C[N]CCC(C)OC + [CH3]; 325

## COC(C)CCSC

C-H: [CH2]C(CCSC)OC + [H]; 426
C-H: COC(C)[CH]CSC + [H]; 414
C-H: [CH2]OC(C)CCSC + [H]; 401
C-H: CO[C](C)CCSC + [H]; 400
C-H: COC(C)C[CH]SC + [H]; 389
C-H: [CH2]SCCC(C)OC + [H]; 389
C-O: C[O] + C[CH]CCSC; 364
C-C: CO[CH]CCSC + [CH3]; 362
C-C: C[CH]OC + [CH2]CSC; 356
C-C: [CH2]C(C)OC + [CH2]SC; 349
C-O: [CH3] + CSCCC(C)[O]; 346
C-S: [CH2]CC(C)OC + C[S]; 307
C-S: COC(C)CC[S] + [CH3]; 305

## COC(C)CC[N+](=O)[O-]

C-H: [CH2]C(CC[N+](=O)[O-])OC + [H]; 428
C-H: COC(C)[CH]C[N+](=O)[O-] + [H]; 423
C-H: COC(C)C[CH][N+](=O)[O-] + [H]; 409
C-H: [CH2]OC(C)CC[N+](=O)[O-] + [H]; 402
C-H: CO[C](C)CC[N+](=O)[O-] + [H]; 399
C-C: [CH2]C(C)OC + [CH2][N+](=O)[O-]; 390
C-C: C[CH]OC + [CH2]C[N+](=O)[O-]; 369
C-O: C[O] + C[CH]CC[N+](=O)[O-]; 366
C-C: CO[CH]CC[N+](=O)[O-] + [CH3]; 363
C-O: [CH3] + CC([O])CC[N+](=O)[O-]; 354
C-N: [CH2]CC(C)OC + O=[N+][O-]; 265

## COCCC(C)C1CC1

C-H: COCCC(C)C1[CH]C1 + [H]; 455
C-H: COCCC(C)[C]1CC1 + [H]; 445
C-H: [CH2]C(CCOC)C1CC1 + [H]; 426
C-H: COC[CH]C(C)C1CC1 + [H]; 419
C-C: C[CH]CCOC + [CH]1CC1; 410
C-H: COCC[C](C)C1CC1 + [H]; 404
C-H: [CH2]OCCC(C)C1CC1 + [H]; 402
C-H: CO[CH]CC(C)C1CC1 + [H]; 398
C-C: [CH2]COC + C[CH]C1CC1; 367
C-C: COCC[CH]C1CC1 + [CH3]; 367
C-C: [CH2]OC + [CH2]C(C)C1CC1; 365
C-O: C[O] + [CH2]CC(C)C1CC1; 361
C-O: [CH3] + CC(CC[O])C1CC1; 351

## COCCC(C)CN

C-H: [CH2]C(CN)CCOC + [H]; 423
C-H: COC[CH]C(C)CN + [H]; 417
N-H: COCCC(C)C[NH] + [H]; 414
C-H: COCC[C](C)CN + [H]; 403
C-H: [CH2]OCCC(C)CN + [H]; 403
C-H: CO[CH]CC(C)CN + [H]; 396
C-H: COCCC(C)[CH]N + [H]; 384
C-C: [CH2]COC + C[CH]CN; 372
C-C: COCC[CH]CN + [CH3]; 368
C-C: [CH2]OC + [CH2]C(C)CN; 361
C-O: C[O] + [CH2]CC(C)CN; 359
C-N: [CH2]C(C)CCOC + [NH2]; 358
C-O: [CH3] + CC(CN)CC[O]; 350
C-C: C[CH]CCOC + [CH2]N; 337

## COCCC(C)Cl

C-H: [CH2]C(Cl)CCOC + [H]; 425
C-H: COC[CH]C(C)Cl + [H]; 417
C-H: COCC[C](C)Cl + [H]; 404
C-H: [CH2]OCCC(C)Cl + [H]; 403
C-H: CO[CH]CC(C)Cl + [H]; 399
C-C: [CH2]COC + C[CH]Cl; 375
C-C: COCC[CH]Cl + [CH3]; 375
C-C: [CH2]OC + [CH2]C(C)Cl; 366
C-O: C[O] + [CH2]CC(C)Cl; 363
C-Cl: C[CH]CCOC + [Cl]; 362
C-O: [CH3] + CC(Cl)CC[O]; 352

## COCCC(C)N(C)C

C-H: [CH2]C(CCOC)N(C)C + [H]; 427
C-H: COC[CH]C(C)N(C)C + [H]; 418
C-H: [CH2]OCCC(C)N(C)C + [H]; 401
C-H: CO[CH]CC(C)N(C)C + [H]; 400
C-H: [CH2]N(C)C(C)CCOC + [H]; 388
C-H: COCC[C](C)N(C)C + [H]; 386
C-C: [CH2]OC + [CH2]C(C)N(C)C; 363
C-O: C[O] + [CH2]CC(C)N(C)C; 361
C-O: [CH3] + CC(CC[O])N(C)C; 348
C-C: [CH2]COC + C[CH]N(C)C; 341
C-C: COCC[CH]N(C)C + [CH3]; 340
C-N: C[CH]CCOC + C[N]C; 325
C-N: C[N]C(C)CCOC + [CH3]; 319

## COCCC(C)N=[N+]=[N-]

C-H: [CH2]C(CCOC)N=[N+]=[N-] + [H]; 428
C-H: COC[CH]C(C)N=[N+]=[N-] + [H]; 418
C-H: [CH2]OCCC(C)N=[N+]=[N-] + [H]; 404
C-H: CO[CH]CC(C)N=[N+]=[N-] + [H]; 394
C-H: COCC[C](C)N=[N+]=[N-] + [H]; 376
C-C: [CH2]OC + [CH2]C(C)N=[N+]=[N-]; 369
C-O: C[O] + [CH2]CC(C)N=[N+]=[N-]; 361
C-O: [CH3] + CC(CC[O])N=[N+]=[N-]; 350
C-C: COCC[CH]N=[N+]=[N-] + [CH3]; 346
C-C: [CH2]COC + C[CH]N=[N+]=[N-]; 344
C-N: C[CH]CCOC + [N]=[N+]=[N-]; 309